Geometry of COC(=O)NCCCOc1cnnc(CN)c1Oc1nnsn1, C11H15N7O4S, calculated (gas phase, Å, at the energy minimum):

38
COC(=O)NCCCOc1cnnc(CN)c1Oc1nnsn1 C11H15N7O4S
O -1.61 1.34 -0.33
H 0.90 -0.15 4.48
H -0.91 -0.87 -3.68
H 3.43 0.86 -0.24
H 2.10 -1.61 3.07
H -2.23 1.27 -3.55
C -2.21 -1.22 1.17
C -0.67 0.48 1.62
N 1.14 -1.85 3.31
C -0.57 1.30 0.51
H 3.71 -0.78 0.40
H -0.45 2.26 -1.81
N -1.45 -1.82 0.29
N 1.52 1.07 2.32
H 0.07 0.59 -3.71
C 1.49 -0.02 -1.80
H 0.75 -2.28 2.48
H -0.60 -0.88 3.92
C 0.40 0.36 2.49
O 2.06 -0.63 -0.74
N 0.23 -0.47 -1.98
C 3.40 -0.21 -0.47
S -2.34 -3.06 -0.28
C -0.59 -0.02 -3.08
H -2.16 2.72 -1.71
N -3.46 -1.73 1.40
C 0.42 -0.62 3.63
N -3.67 -2.76 0.66
H 4.04 -0.42 -1.32
O -1.87 -0.16 1.90
C -1.80 0.81 -2.66
C 0.63 2.02 0.42
C -1.46 1.89 -1.65
H -0.15 -1.08 -1.27
O 2.05 0.81 -2.49
N 1.62 1.91 1.30
H 0.82 2.72 -0.38
H -2.58 0.18 -2.23

Rotational constants (GHz): 0.302, 0.248, 0.189